# Conformers, computed (gas phase, atoms numbered as in the SMILES, hydrogens last, machine-learned potential, ±0.004 eV)

## C[Si](C)(C)[C@@H]1C[C@@H](S(=O)(=O)Nc2cncs2)C1

conformer	shape	relative energy (eV)
1	C1-Si2-C5-C6 51°; C6-C7-S8-O9 60°; C7-S8-N11-C12 57°; S8-N11-C12-C13 69°	0.000
2	C1-Si2-C5-C6 -70°; C6-C7-S8-O9 45°; C7-S8-N11-C12 -59°; S8-N11-C12-C13 -73°	0.000
3	C1-Si2-C5-C6 170°; C6-C7-S8-O9 175°; C7-S8-N11-C12 -81°; S8-N11-C12-C13 109°	0.017
4	C1-Si2-C5-C6 51°; C6-C7-S8-O9 68°; C7-S8-N11-C12 -56°; S8-N11-C12-C13 -66°	0.027
5	C1-Si2-C5-C6 52°; C6-C7-S8-O9 57°; C7-S8-N11-C12 58°; S8-N11-C12-C13 70°	0.057

## CC#CCC(=O)CCO

conformer	shape	relative energy (eV)
1	C3-C4-C5-O6 145°; C4-C5-C7-C8 -175°; C5-C7-C8-O9 61°; C7-C8-O9-H19 -69°; hydrogen bond O9-H···O6 2.20 Å	0.000
2	C3-C4-C5-O6 149°; C4-C5-C7-C8 -170°; C5-C7-C8-O9 -64°; C7-C8-O9-H19 65°; hydrogen bond O9-H···O6 2.15 Å	0.003
3	C3-C4-C5-O6 -121°; C4-C5-C7-C8 -174°; C5-C7-C8-O9 -63°; C7-C8-O9-H19 66°; hydrogen bond O9-H···O6 2.15 Å	0.006
4	C3-C4-C5-O6 2°; C4-C5-C7-C8 178°; C5-C7-C8-O9 64°; C7-C8-O9-H19 -67°; hydrogen bond O9-H···O6 2.18 Å	0.048
5	C3-C4-C5-O6 -130°; C4-C5-C7-C8 44°; C5-C7-C8-O9 56°; C7-C8-O9-H19 179°	0.116

19
CC#CCC(=O)CCO conformer 1, 0.000 eV
C 0.95 3.32 1.40
C 0.87 2.28 0.38
C 0.80 1.43 -0.47
C 0.70 0.39 -1.49
C -0.28 -0.73 -1.15
O -0.93 -1.26 -2.04
C -0.37 -1.19 0.28
C -1.28 -2.38 0.45
O -0.83 -3.51 -0.27
H 0.50 2.98 2.33
H 1.98 3.59 1.60
H 0.42 4.22 1.08
H 1.67 -0.09 -1.62
H 0.40 0.80 -2.45
H 0.65 -1.42 0.62
H -0.70 -0.34 0.89
H -1.30 -2.68 1.50
H -2.30 -2.11 0.16
H -0.95 -3.29 -1.20

19
CC#CCC(=O)CCO conformer 2, 0.003 eV
C 1.55 -1.00 3.19
C 0.50 -0.43 2.34
C -0.36 0.05 1.65
C -1.41 0.61 0.80
C -1.20 0.39 -0.69
O -2.16 0.29 -1.42
C 0.21 0.36 -1.22
C 0.27 0.39 -2.73
O -0.31 -0.76 -3.31
H 2.33 -1.45 2.58
H 2.00 -0.23 3.82
H 1.14 -1.77 3.84
H -1.46 1.69 0.95
H -2.39 0.20 1.06
H 0.76 1.20 -0.78
H 0.69 -0.54 -0.83
H -0.22 1.30 -3.10
H 1.31 0.42 -3.06
H -1.24 -0.73 -3.08

19
CC#CCC(=O)CCO conformer 3, 0.006 eV
C -3.67 0.67 0.15
C -2.25 1.00 0.24
C -1.08 1.29 0.32
C 0.34 1.59 0.44
C 1.19 0.33 0.49
O 1.91 0.12 1.44
C 1.12 -0.60 -0.69
C 1.89 -1.89 -0.47
O 3.28 -1.65 -0.31
H -3.81 -0.37 -0.13
H -4.16 0.84 1.11
H -4.17 1.29 -0.59
H 0.54 2.17 1.34
H 0.66 2.18 -0.43
H 0.07 -0.80 -0.91
H 1.52 -0.06 -1.56
H 1.48 -2.42 0.39
H 1.79 -2.53 -1.34
H 3.36 -1.16 0.51

19
CC#CCC(=O)CCO conformer 4, 0.048 eV
C -0.60 3.25 2.64
C -0.58 1.92 2.05
C -0.57 0.82 1.55
C -0.55 -0.49 0.92
C 0.06 -0.51 -0.47
O 0.51 0.48 -1.00
C 0.07 -1.86 -1.16
C 0.64 -1.78 -2.56
O 2.00 -1.39 -2.56
H 0.30 3.42 3.24
H -0.64 4.01 1.87
H -1.46 3.37 3.29
H -1.56 -0.91 0.85
H 0.02 -1.20 1.53
H 0.66 -2.55 -0.55
H -0.95 -2.25 -1.18
H 0.60 -2.77 -3.03
H 0.04 -1.10 -3.17
H 2.01 -0.48 -2.25